**Tautomeric equilibria (calculated, isolated molecules, 298.15 K, ±2 kJ/mol)**

tautomer A: tautomer B, ΔH (A to B) (kJ/mol), ΔG (A to B) (kJ/mol), B at equilibrium (%)
CP(C)CC(=O)OO[N+](=O)[O-]: CP(C)C=C(O)OO[N+](=O)[O-], 94, 92, <1
CS(=O)CC(=O)OO[N+](=O)[O-]: CS(=O)C=C(O)OO[N+](=O)[O-], 59, 61, <1
C[Si](C)(C)CC(=O)OO[N+](=O)[O-]: C[Si](C)(C)C=C(O)OO[N+](=O)[O-], 105, 105, <1